Computed positions (Å), relaxed molecules. Atoms in no particular order

27
C8H16NOP
H 2.337 -0.755 -0.601
H -1.287 -0.678 0.749
H 0.469 0.172 2.667
H 2.143 -0.384 2.729
N 0.165 3.017 0.495
O -0.049 0.175 -0.663
C -0.990 -2.060 -0.845
C 1.315 -0.151 2.061
H -1.145 -2.948 -2.745
H -1.861 0.383 -1.656
H 2.044 -2.492 -0.818
H -1.656 3.228 1.494
C -1.144 0.996 -1.107
H 0.625 3.482 1.257
P 0.857 -1.666 1.130
H -2.857 1.561 0.226
C -0.778 -2.118 -2.159
H -1.526 -2.859 -0.344
H -0.239 -1.332 -2.670
C 2.229 -1.709 -0.085
H 1.606 0.659 1.394
H 0.729 2.290 0.086
C -0.489 -0.965 0.051
C -1.815 1.740 0.006
C -1.154 2.664 0.720
H 3.153 -1.946 0.442
H -0.686 1.694 -1.809

Bonds of each atom but hydrogen, with their lengths:
N5: H14 1.004, H22 1.007, C25 1.384
O6: C13 1.439, C23 1.415
C7: C17 1.332, H18 1.085, C23 1.501
C8: H3 1.090, H4 1.089, P15 1.836, H21 1.089
C13: O6 1.439, H10 1.091, C24 1.498, H27 1.091
P15: C8 1.836, C20 1.833, C23 1.862
C17: C7 1.332, H9 1.080, H19 1.081
C20: H1 1.090, H11 1.088, P15 1.833, H26 1.090
C23: H2 1.098, O6 1.415, C7 1.501, P15 1.862
C24: C13 1.498, H16 1.080, C25 1.342
C25: N5 1.384, H12 1.081, C24 1.342

Double bonds: C7=C17, C24=C25

SMILES: C=C[C@H](OC/C=C\N)P(C)C

Atoms in the order of the SMILES: C17, C7, C23, O6, C13, C24, C25, N5, P15, C20, C8

31
C11H20
H -0.984 1.203 0.182
C -1.482 -1.299 0.655
H 1.990 2.250 -1.678
H -1.054 2.576 -1.854
H -1.574 -2.382 0.709
C 0.294 0.910 -1.506
H -1.519 -1.271 -1.530
H 1.502 -2.112 2.534
C -0.582 1.768 -2.417
C 0.528 -0.223 1.954
H -1.371 1.171 -2.876
H 0.393 -2.416 4.666
H 0.966 2.570 -0.275
C -1.755 -0.608 -0.698
C -0.586 0.354 -0.386
H 1.462 0.315 1.767
H 0.012 2.214 -3.216
H 2.063 1.186 -0.274
H -2.739 -0.173 -0.860
C 0.945 -0.193 -2.337
H 1.605 -0.815 -1.732
C -0.064 -0.691 0.634
C 0.180 -1.554 4.050
C 0.786 -1.372 2.877
H -2.075 -0.854 1.456
H 1.548 0.251 -3.132
H 0.623 -1.385 0.141
H -0.161 0.481 2.428
C 1.392 1.781 -0.896
H 0.202 -0.838 -2.807
H -0.543 -0.840 4.423

Bonds of each atom but hydrogen, with their lengths:
C2: H5 1.088, C14 1.544, C22 1.543, H25 1.091
C6: C9 1.528, C15 1.529, C20 1.527, C29 1.529
C9: H4 1.092, C6 1.528, H11 1.091, H17 1.091
C10: H16 1.094, C22 1.520, C24 1.496, H28 1.093
C14: C2 1.544, H7 1.090, C15 1.546, H19 1.088
C15: H1 1.096, C6 1.529, C14 1.546, C22 1.551
C20: C6 1.527, H21 1.090, H26 1.092, H30 1.090
C22: C2 1.543, C10 1.520, C15 1.551, H27 1.094
C23: H12 1.081, C24 1.333, H31 1.082
C24: H8 1.085, C10 1.496, C23 1.333
C29: H3 1.090, C6 1.529, H13 1.091, H18 1.091

Double bond: C23=C24

SMILES: C=CC[C@H]1CC[C@@H]1C(C)(C)C

Atoms in the order of the SMILES: C23, C24, C10, C22, C2, C14, C15, C6, C9, C20, C29

34
C10H21NOSi
Si 1.690 -0.929 -0.895
C 0.270 -0.667 0.314
H 0.215 -1.573 0.936
H -3.989 1.702 0.060
H -1.281 -1.381 -1.032
C 3.292 -1.113 0.052
C -2.220 -0.343 0.601
H 1.431 0.387 1.812
H 3.534 -0.206 0.608
H 2.663 0.408 -2.736
H -3.176 -0.276 0.078
C -0.644 0.760 2.214
C -2.100 2.196 0.748
H 3.238 -1.939 0.762
C -1.991 0.876 1.504
H -0.463 1.660 2.800
H -3.394 3.250 -0.407
H -2.273 -1.229 1.238
H -2.787 0.904 2.257
H 0.917 0.630 -2.672
H -1.049 0.359 -1.057
O -1.260 3.073 0.805
C 1.381 -2.488 -1.885
H -0.703 -0.084 2.906
H 0.645 1.437 0.646
N -3.225 2.344 -0.011
H 1.954 1.464 -1.517
H 1.289 -3.357 -1.231
H 0.466 -2.416 -2.475
C -1.080 -0.515 -0.397
C 1.815 0.529 -2.060
H 2.204 -2.679 -2.576
H 4.121 -1.314 -0.629
C 0.512 0.532 1.241

Bonds of each atom but hydrogen, with their lengths:
Si1: C2 1.883, C6 1.870, C23 1.872, C31 1.870
C2: Si1 1.883, H3 1.100, C30 1.533, C34 1.535
C6: Si1 1.870, H9 1.091, H14 1.091, H33 1.092
C7: H11 1.092, C15 1.534, H18 1.093, C30 1.525
C12: C15 1.527, H16 1.089, H24 1.093, C34 1.528
C13: C15 1.525, O22 1.216, N26 1.365
C15: C7 1.534, C12 1.527, C13 1.525, H19 1.096
O22: C13 1.216
C23: Si1 1.872, H28 1.091, H29 1.091, H32 1.091
N26: H4 1.000, C13 1.365, H17 1.003
C30: C2 1.533, H5 1.093, C7 1.525, H21 1.096
C31: Si1 1.870, H10 1.091, H20 1.091, H27 1.090
C34: C2 1.535, H8 1.092, C12 1.528, H25 1.091

Double bond: C13=O22

SMILES: C[Si](C)(C)[C@@H]1CC[C@H](C(N)=O)CC1

Atoms in the order of the SMILES: C23, Si1, C31, C6, C2, C30, C7, C15, C13, N26, O22, C12, C34